**Bonds broken and formed, calculated (gas phase, 298.15 K, bond dissociation enthalpies in kcal/mol, from a machine-learned potential, ±0.5 kcal/mol)**

Fc1cccc(C=CCl)c1 + BrBr → Fc1cccc(Br)c1 + ClC=CBr
Broken: C-C in Fc1cccc(C=CCl)c1 116.9, Br-Br in BrBr 46.0
Formed: C-Br in Fc1cccc(Br)c1 81.6, C-Br in ClC=CBr 79.7
ΔH = 162.9 - 161.3 = 1.6 kcal/mol